Computed enthalpies of isomers (gas phase, 298.15 K):

**C6H8N2 (±0.18 kcal/mol)**

| isomer | ΔH relative to the lowest isomer listed (kcal/mol) |
| --- | --- |
| C=C(/C=C/C#N)CN | 0.0 |
| C=C(/C=C\C#N)CN | 1.3 |

**C18H31ClN2O3 (±0.3 kcal/mol)**

| isomer | ΔH relative to the lowest isomer listed (kcal/mol) |
| --- | --- |
| CCCC(=O)N[C@@]1(CCC2CCC2)C[C@@H](NC(C)=O)[C@H](CO)[C@@H]1Cl | 3.2 |
| CCCC(=O)N[C@@]1(CCC2CCC2)C[C@@H](NC(C)=O)[C@@H](CO)[C@@H]1Cl | 2.7 |
| CCCC(=O)N[C@@]1(CCC2CCC2)C[C@@H](NC(C)=O)[C@H](CO)[C@H]1Cl | 0.0 |
| CCCC(=O)N[C@@]1(CCC2CCC2)C[C@@H](NC(C)=O)[C@@H](CO)[C@H]1Cl | 1.9 |

**C5H10N2O2 (±0.4 kcal/mol)**

| isomer | ΔH relative to the lowest isomer listed (kcal/mol) |
| --- | --- |
| CC(=O)NC/N=C/CO | 0.0 |
| CC(C)/C=N/C[N+](=O)[O-] | 67.9 |
| COC/N=C/NC(C)=O | 4.3 |

**C12H15NO (±0.2 kcal/mol)**

| isomer | ΔH relative to the lowest isomer listed (kcal/mol) |
| --- | --- |
| C=C[C@@H](O)N/C=C/Cc1ccccc1 | 0.0 |
| C=C[C@@H](O)N/C=C\Cc1ccccc1 | 0.1 |

**C13H24N4O3S (±0.9 kcal/mol)**

| isomer | ΔH relative to the lowest isomer listed (kcal/mol) |
| --- | --- |
| CCO[C@@H]1CCC[C@@H](S(N)(=O)=O)[C@@H]1CCNc1cnc[nH]1 | 0.0 |
| CC(C)[C@@]1(/N=N/[C@]2(C)CCNCCS2)CCO[C@H]1[N+](=O)[O-] | 90.5 |

**C6H8ClNO3 (±0.2 kcal/mol)**

| isomer | ΔH relative to the lowest isomer listed (kcal/mol) |
| --- | --- |
| C=C[C@@H](O/C=C/CCl)[N+](=O)[O-] | 0.0 |
| C=C[C@@H](O/C=C\CCl)[N+](=O)[O-] | 0.4 |

**C14H22Si (±0.7 kcal/mol)**

| isomer | ΔH relative to the lowest isomer listed (kcal/mol) |
| --- | --- |
| CC(C)/C=C/c1cccc([Si](C)(C)C)c1 | 14.2 |
| C[Si](C)(C)[C@@H]1CCCCc2ccccc21 | 3.7 |
| Cc1ccc([C@@H]2CC[C@H]2[Si](C)(C)C)cc1 | 21.8 |
| C[Si](C)(C)c1ccc2c(c1)CCCCC2 | 0.0 |

**C5H4ClNO2 (±0.4 kcal/mol)**

| isomer | ΔH relative to the lowest isomer listed (kcal/mol) |
| --- | --- |
| NC(=O)c1cocc1Cl | 16.9 |
| O=C(O)c1ccc(Cl)[nH]1 | 0.0 |
| NC(=O)c1ccc(Cl)o1 | 14.6 |